## Reaction enthalpies from bond strengths, computed (isolated molecules, 298.15 K, bond dissociation enthalpies in kcal/mol, machine-learned potential, ±0.5 kcal/mol)

vinyl alcohol, C=CO + hydrogen sulfide, S → C=CS + water, O
Broken: C-O in vinyl alcohol, C=CO 109.7, S-H in hydrogen sulfide, S 90.9
Formed: C-S in C=CS 86.2, O-H in water, O 118.6
ΔH = 200.6 - 204.8 = -4.2 kcal/mol

COC(=O)c1cscn1 + water, O → COC(=O)O + c1cscn1
Broken: C-C in COC(=O)c1cscn1 107.5, O-H in water, O 118.6
Formed: C-O in COC(=O)O 111.9, C-H in c1cscn1 114.6
ΔH = 226.1 - 226.5 = -0.4 kcal/mol

C=C(C)C1C=CCC1 + hydrogen, [H][H] → C=CC1C=CCC1 + methane, C
Broken: C-C in C=C(C)C1C=CCC1 99.0, H-H in hydrogen, [H][H] 104.1
Formed: C-H in C=CC1C=CCC1 108.0, C-H in methane, C 104.7
ΔH = 203.1 - 212.7 = -9.6 kcal/mol

CC#CC(N)CN + hydrogen chloride, Cl → CC#CC(N)CCl + ammonia, N
Broken: C-N in CC#CC(N)CN 88.3, Cl-H in hydrogen chloride, Cl 103.0
Formed: C-Cl in CC#CC(N)CCl 85.9, N-H in ammonia, N 107.2
ΔH = 191.3 - 193.1 = -1.8 kcal/mol

CSNC(=O)NCCl + methane, C → chloromethane, CCl + CNC(=O)NSC
Broken: Cl-C in CSNC(=O)NCCl 79.4, C-H in methane, C 104.7
Formed: Cl-C in chloromethane, CCl 83.6, C-H in CNC(=O)NSC 94.0
ΔH = 184.1 - 177.6 = 6.5 kcal/mol

CSCC=CCC(C)C + chloromethane, CCl → methane, C + CSCC=CCC(C)(C)Cl
Broken: H-C in CSCC=CCC(C)C 97.0, C-Cl in chloromethane, CCl 83.6
Formed: H-C in methane, C 104.7, C-Cl in CSCC=CCC(C)(C)Cl 85.5
ΔH = 180.6 - 190.2 = -9.6 kcal/mol